# Calculated binding of pairs of molecules (gas phase, best geometry found, against the relaxed molecules far apart, ±0.4 kJ/mol)

pair: interaction energy (kJ/mol) | closest contact
- NC(=S)NC=O with dimethyl ether (COC): -41.4 | H···O 1.81 Å